## Calculated heats of reaction (isolated molecules, 298.15 K, machine-learned potential, ±0.03 eV)

reaction,reaction enthalpy (eV),ΔG (eV)
COc1sc([N+](=O)[O-])nc1Cl + O → COc1scnc1Cl + O[N+](=O)[O-],1.063,1.003
C=C + CC1CCSC1 → C=CC1CCSC1 + C,-0.215,-0.184
CC(Cl)C1C(=O)NC1CO + Cl → CCC1C(=O)NC1CO + ClCl,1.389,1.361
O=C1CC(O)CCC1O + [H][H] → OC1CCC(O)C(O)C1,-0.717,-0.305